## Computed conformers (gas phase, atoms numbered as in the SMILES, hydrogens last, machine-learned potential, ±0.004 eV)

### CC/C=C/OCF

| conformer | shape | ΔE (eV) |
| --- | --- | --- |
| 1 | C1-C2-C3-C4 -115°; C3-C4-O5-C6 -13°; C4-O5-C6-F7 75° | 0.000 |
| 2 | C1-C2-C3-C4 -119°; C3-C4-O5-C6 -175°; C4-O5-C6-F7 73° | 0.026 |
| 3 | C1-C2-C3-C4 -117°; C3-C4-O5-C6 170°; C4-O5-C6-F7 -73° | 0.027 |
| 4 | C1-C2-C3-C4 0°; C3-C4-O5-C6 -172°; C4-O5-C6-F7 73° | 0.039 |
| 5 | C1-C2-C3-C4 117°; C3-C4-O5-C6 0°; C4-O5-C6-F7 -180° | 0.109 |

### CC/C=C\OCF

| conformer | shape | ΔE (eV) |
| --- | --- | --- |
| 1 | C1-C2-C3-C4 119°; C3-C4-O5-C6 -171°; C4-O5-C6-F7 74° | 0.000 |
| 2 | C1-C2-C3-C4 117°; C3-C4-O5-C6 172°; C4-O5-C6-F7 -74° | 0.002 |
| 3 | C1-C2-C3-C4 -111°; C3-C4-O5-C6 -169°; C4-O5-C6-F7 75° | 0.003 |
| 4 | C1-C2-C3-C4 13°; C3-C4-O5-C6 176°; C4-O5-C6-F7 -74° | 0.100 |
| 5 | C1-C2-C3-C4 105°; C3-C4-O5-C6 -15°; C4-O5-C6-F7 86° | 0.145 |

### CC/C=C/OCOc1ccccc1

| conformer | shape | ΔE (eV) |
| --- | --- | --- |
| 1 | C1-C2-C3-C4 118°; C3-C4-O5-C6 -9°; C4-O5-C6-O7 71°; O5-C6-O7-C8 73°; C6-O7-C8-C9 -10° | 0.000 |
| 2 | C1-C2-C3-C4 0°; C3-C4-O5-C6 -9°; C4-O5-C6-O7 71°; O5-C6-O7-C8 73°; C6-O7-C8-C9 170° | 0.025 |
| 3 | C1-C2-C3-C4 118°; C3-C4-O5-C6 166°; C4-O5-C6-O7 65°; O5-C6-O7-C8 74°; C6-O7-C8-C9 166° | 0.032 |
| 4 | C1-C2-C3-C4 -118°; C3-C4-O5-C6 157°; C4-O5-C6-O7 67°; O5-C6-O7-C8 75°; C6-O7-C8-C9 168° | 0.034 |
| 5 | C1-C2-C3-C4 -1°; C3-C4-O5-C6 167°; C4-O5-C6-O7 65°; O5-C6-O7-C8 73°; C6-O7-C8-C9 -14° | 0.045 |

### CC/C=C\OCOc1ccccc1

| conformer | shape | ΔE (eV) |
| --- | --- | --- |
| 1 | C1-C2-C3-C4 -111°; C3-C4-O5-C6 139°; C4-O5-C6-O7 -62°; O5-C6-O7-C8 -64°; C6-O7-C8-C9 -3° | 0.000 |
| 2 | C1-C2-C3-C4 -121°; C3-C4-O5-C6 170°; C4-O5-C6-O7 67°; O5-C6-O7-C8 75°; C6-O7-C8-C9 164° | 0.035 |
| 3 | C1-C2-C3-C4 35°; C3-C4-O5-C6 -166°; C4-O5-C6-O7 67°; O5-C6-O7-C8 73°; C6-O7-C8-C9 171° | 0.099 |
| 4 | C1-C2-C3-C4 121°; C3-C4-O5-C6 -179°; C4-O5-C6-O7 -72°; O5-C6-O7-C8 177°; C6-O7-C8-C9 -175° | 0.137 |

### CC/C=C\OC[S@@](C)=O

| conformer | shape | ΔE (eV) |
| --- | --- | --- |
| 1 | C1-C2-C3-C4 116°; C3-C4-O5-C6 -158°; C4-O5-C6-S7 75°; O5-C6-S7-C8 61° | 0.000 |
| 2 | C1-C2-C3-C4 120°; C3-C4-O5-C6 -160°; C4-O5-C6-S7 76°; O5-C6-S7-C8 61° | 0.000 |
| 3 | C1-C2-C3-C4 -115°; C3-C4-O5-C6 -164°; C4-O5-C6-S7 79°; O5-C6-S7-C8 63° | 0.003 |
| 4 | C1-C2-C3-C4 -120°; C3-C4-O5-C6 175°; C4-O5-C6-S7 77°; O5-C6-S7-C8 174° | 0.040 |

### CC/C=C/OCSC

| conformer | shape | ΔE (eV) |
| --- | --- | --- |
| 1 | C1-C2-C3-C4 116°; C3-C4-O5-C6 -1°; C4-O5-C6-S7 77°; O5-C6-S7-C8 67° | 0.000 |
| 2 | C1-C2-C3-C4 -119°; C3-C4-O5-C6 -2°; C4-O5-C6-S7 77°; O5-C6-S7-C8 67° | 0.001 |
| 3 | C1-C2-C3-C4 1°; C3-C4-O5-C6 2°; C4-O5-C6-S7 -77°; O5-C6-S7-C8 -67° | 0.027 |
| 4 | C1-C2-C3-C4 118°; C3-C4-O5-C6 -2°; C4-O5-C6-S7 -179°; O5-C6-S7-C8 68° | 0.029 |
| 5 | C1-C2-C3-C4 120°; C3-C4-O5-C6 3°; C4-O5-C6-S7 179°; O5-C6-S7-C8 -68° | 0.029 |